# Bond strengths, calculated (isolated molecules, 298.15 K, machine-learned potential, ±0.5 kcal/mol)

## C#Cc1ncc(F)cn1

bond	radicals formed	bond dissociation enthalpy (kcal/mol)
C-H	[C]#Cc1ncc(F)cn1 + hydrogen atom, [H]	134.1
C-C	[C]#C + Fc1cn[c]nc1	134.0
C-F	C#Cc1nc[c]cn1 + fluorine atom, [F]	125.1
C-H	C#Cc1n[c]c(F)cn1 + hydrogen atom, [H]	107.6

## CC(=O)NCC(=O)N(C)CC(C)C

bond	radicals formed	bond dissociation enthalpy (kcal/mol)
N-H	CC(=O)[N]CC(=O)N(C)CC(C)C + hydrogen atom, [H]	111.4
C-H	[CH2]C(C)CN(C)C(=O)CNC(C)=O + hydrogen atom, [H]	101.9
C-H	[CH2]C(=O)NCC(=O)N(C)CC(C)C + hydrogen atom, [H]	98.6
C-N	acetyl radical, C[C]=O + CC(C)CN(C)C(=O)C[NH]	98.0
C-H	C[C](C)CN(C)C(=O)CNC(C)=O + hydrogen atom, [H]	97.0
C-N	CC([NH])=O + [CH2]C(=O)N(C)CC(C)C	95.1
C-N	CC(=O)NC[C]=O + C[N]CC(C)C	94.4
C-H	CC(=O)NCC(=O)N(C)[CH]C(C)C + hydrogen atom, [H]	94.4
C-H	[CH2]N(CC(C)C)C(=O)CNC(C)=O + hydrogen atom, [H]	92.6
C-N	C[N]C(=O)CNC(C)=O + [CH2]C(C)C	92.3
C-N	CC(=O)NCC(=O)[N]CC(C)C + methyl radical, [CH3]	90.4
C-C	methyl radical, [CH3] + CC(C)CN(C)C(=O)CN[C]=O	89.0
C-C	C[CH]CN(C)C(=O)CNC(C)=O + methyl radical, [CH3]	88.9
C-H	CC(=O)N[CH]C(=O)N(C)CC(C)C + hydrogen atom, [H]	85.0
C-C	[CH2]NC(C)=O + CC(C)CN(C)[C]=O	81.5
C-C	[CH2]N(C)C(=O)CNC(C)=O + isopropyl radical, C[CH]C	81.4

## C=CC(=C)c1ccccc1

bond	radicals formed	bond dissociation enthalpy (kcal/mol)
C-H	C=CC(=C)c1[c]cccc1 + hydrogen atom, [H]	113.2
C-H	C=CC(=C)c1cc[c]cc1 + hydrogen atom, [H]	112.8
C-H	C=CC(=C)c1c[c]ccc1 + hydrogen atom, [H]	112.5
C-H	[CH]=C(C=C)c1ccccc1 + hydrogen atom, [H]	112.2
C-H	[CH]=CC(=C)c1ccccc1 + hydrogen atom, [H]	110.9
C-C	vinyl radical, [CH]=C + C=[C]c1ccccc1	106.0
C-C	C=[C]C=C + phenyl radical, [c]1ccccc1	104.5
C-H	C=[C]C(=C)c1ccccc1 + hydrogen atom, [H]	100.7

## COc1ccc(C=C(F)C2CC2)cc1

bond	radicals formed	bond dissociation enthalpy (kcal/mol)
C-F	COc1ccc(C=[C]C2CC2)cc1 + fluorine atom, [F]	123.7
C-C	COc1cc[c]cc1 + [CH]=C(F)C1CC1	121.3
C-C	COc1ccc(C=[C]F)cc1 + [CH]1CC1	116.0
C-H	COc1[c]cc(C=C(F)C2CC2)cc1 + hydrogen atom, [H]	112.3
C-H	COc1c[c]c(C=C(F)C2CC2)cc1 + hydrogen atom, [H]	112.2
C-H	COc1ccc(C=C(F)C2[CH]C2)cc1 + hydrogen atom, [H]	109.8
C-H	COc1ccc([C]=C(F)C2CC2)cc1 + hydrogen atom, [H]	106.0
C-O	methoxy radical, C[O] + FC(=Cc1cc[c]cc1)C1CC1	102.0
C-H	[CH2]Oc1ccc(C=C(F)C2CC2)cc1 + hydrogen atom, [H]	97.4
C-H	COc1ccc(C=C(F)[C]2CC2)cc1 + hydrogen atom, [H]	93.5
C-O	methyl radical, [CH3] + [O]c1ccc(C=C(F)C2CC2)cc1	60.7